Electron affinities of radicals (calculated, gas phase, 298.15 K, ±2 kJ/mol)

| radical | anion | electron affinity (kJ/mol) |
| --- | --- | --- |
| CC(C)(C)C(F)[N]C(=O)c1ccccc1 | CC(C)(C)C(F)[N-]C(=O)c1ccccc1 | 321 |
| [CH2]C(=O)Oc1c[nH]c(C=O)n1 | [CH2-]C(=O)Oc1c[nH]c(C=O)n1 | 227 |
| CC(=O)OC1=C[N]C(C=O)=N1 | CC(=O)Oc1c[n-]c(C=O)n1 | 336 |
| CCCC([NH])(O)c1ccc(C)cc1 | CCCC([NH-])(O)c1ccc(C)cc1 | 161 |
| CCCC(N)([O])c1ccc(C)cc1 | CCCC(N)([O-])c1ccc(C)cc1 | 235 |
| C[CH]C(=O)c1cccc(-c2ccccc2)c1 | C[CH-]C(=O)c1cccc(-c2ccccc2)c1 | 190 |
| CC(C)C[N]C(=O)c1cccc(C(N)=O)c1 | CC(C)C[N-]C(=O)c1cccc(C(N)=O)c1 | 309 |
| CC(C)CNC(=O)c1cccc(C([NH])=O)c1 | CC(C)CNC(=O)c1cccc(C([NH-])=O)c1 | 320 |
| C=CCOC(=O)[C](O)Cl | C=CCOC(=O)[C-](O)Cl | 157 |
| [NH]N=CCCO | [NH-]N=CCCO | 153 |
| NN=CCC[O] | NN=CCC[O-] | 244 |
| COC(=O)Oc1ccc(C(=O)NC2CCCSC2)c(S([NH])(=O)=O)c1 | COC(=O)Oc1ccc(C(=O)NC2CCCSC2)c(S([NH-])(=O)=O)c1 | 395 |
| CS[C](N)C(=O)NCC(C)=O | CS[C-](N)C(=O)NCC(C)=O | 146 |
| CSC(N)C(=O)[N]CC(C)=O | CSC(N)C(=O)[N-]CC(C)=O | 326 |
| [CH2]C(=O)CNC(=O)C(N)SC | [CH2-]C(=O)CNC(=O)C(N)SC | 232 |